Bonds broken and formed (computed, isolated molecules, 298.15 K, bond dissociation enthalpies in kJ/mol, ±1.9 kJ/mol)

Oc1ccc(F)s1 + Br → Fc1ccc(Br)s1 + O: ΔH -19.7 kJ/mol
  broken: C-O in Oc1ccc(F)s1 460.7, Br-H in Br 364.7
  formed: C-Br in Fc1ccc(Br)s1 348.7, O-H in O 496.4